Reaction energies (computed, gas phase, 298.15 K, ±0.8 kcal/mol)

{"reaction": "Fc1cnc(-c2ccccc2)cn1 + O[N+](=O)[O-] = O=[N+]([O-])c1nc(-c2ccccc2)cnc1F + O", "delta_h_kcal_per_mol": -21.6}
{"reaction": "Fc1cnc(-c2ccccc2)cn1 + ClCl = Fc1cnc(-c2cccc(Cl)c2)cn1 + Cl", "delta_h_kcal_per_mol": -29.1}
{"reaction": "C=CC(C=O)C1CO1 + C = C=C + CC(C=O)C1CO1", "delta_h_kcal_per_mol": 3.4}
{"reaction": "C=CC(C=O)C1CO1 + CO = C=CC(C(O)OC)C1CO1", "delta_h_kcal_per_mol": -15.1}
{"reaction": "O=C(O)CC(=O)c1cccc(F)c1 + CO = COC(=O)CC(=O)c1cccc(F)c1 + O", "delta_h_kcal_per_mol": -5.6}
{"reaction": "O=C(O)CC(=O)c1cccc(F)c1 + CN = CN=C(CC(=O)O)c1cccc(F)c1 + O", "delta_h_kcal_per_mol": -1.0}
{"reaction": "CC(=O)NN1C(=O)CC(=O)NC1=O + ClCl = O=C1CC(=O)N(NC(=O)CCl)C(=O)N1 + Cl", "delta_h_kcal_per_mol": -25.1}
{"reaction": "CC(=O)NN1C(=O)CC(=O)NC1=O + O = CC(=O)O + NN1C(=O)CC(=O)NC1=O", "delta_h_kcal_per_mol": 0.7}
{"reaction": "COC(=O)c1cc(-c2ccccc2)[nH]n1 + ClCl = COC(=O)c1n[nH]c(-c2ccccc2)c1Cl + Cl", "delta_h_kcal_per_mol": -23.7}
{"reaction": "COC(=O)c1cc(-c2ccccc2)[nH]n1 + O[N+](=O)[O-] = COC(=O)c1n[nH]c(-c2ccccc2)c1[N+](=O)[O-] + O", "delta_h_kcal_per_mol": -20.9}
{"reaction": "[N-]=[N+]=Cc1ccco1 + O[N+](=O)[O-] = [N-]=[N+]=Cc1ccc([N+](=O)[O-])o1 + O", "delta_h_kcal_per_mol": -26.2}
{"reaction": "[N-]=[N+]=Cc1ccco1 + C = C=[N+]=[N-] + Cc1ccco1", "delta_h_kcal_per_mol": 4.0}
{"reaction": "COC(O)([SiH3])CCC(=O)O + C = CCCC(=O)O + COC(O)[SiH3]", "delta_h_kcal_per_mol": 7.8}
{"reaction": "COC(O)([SiH3])CCC(=O)O + CO = COC(=O)CCC(O)([SiH3])OC + O", "delta_h_kcal_per_mol": -3.5}